Tautomers, calculated (isolated molecules, 298.15 K, ±0.4 kcal/mol):

tautomer A: tautomer B | ΔH (A to B) (kcal/mol) | ΔG (A to B) (kcal/mol) | B at equilibrium (%)
N#Cc1ncc(Br)[nH]1: N#Cc1nc(Br)c[nH]1 | -1.1 | -1.0 | 85
N#Cc1ncc(C2CC2)[nH]1: N#Cc1nc(C2CC2)c[nH]1 | 0.5 | 0.6 | 27
N#CC1=NC(C=O)C=N1: N#Cc1nc(C=O)c[nH]1 | -24.6 | -24.0 | >99
N#CC1=NC(=CO)C=N1: N#Cc1nc(C=O)c[nH]1 | -13.6 | -13.9 | >99
N#Cc1ncc(C=O)[nH]1: N#Cc1nc(C=O)c[nH]1 | 1.0 | 0.9 | 18